Conformers, calculated (isolated molecules, atoms numbered as in the SMILES, hydrogens last, ±0.1 kcal/mol)

CP(C)CC(=O)O/N=C\c1ccc(C#N)cc1

conformer  shape                                                                                         ΔE (kcal/mol)
1          C1-P2-C4-C5 -43°; P2-C4-C5-O6 -82°; C4-C5-O7-N8 5°; C5-O7-N8-C9 -179°; N8-C9-C10-C11 177°     0.00
2          C1-P2-C4-C5 44°; P2-C4-C5-O6 82°; C4-C5-O7-N8 -7°; C5-O7-N8-C9 176°; N8-C9-C10-C11 -176°      0.03
3          C1-P2-C4-C5 43°; P2-C4-C5-O6 82°; C4-C5-O7-N8 178°; C5-O7-N8-C9 -164°; N8-C9-C10-C11 156°     0.47
4          C1-P2-C4-C5 -172°; P2-C4-C5-O6 103°; C4-C5-O7-N8 -177°; C5-O7-N8-C9 -168°; N8-C9-C10-C11 24°  0.71
5          C1-P2-C4-C5 74°; P2-C4-C5-O6 -97°; C4-C5-O7-N8 6°; C5-O7-N8-C9 -172°; N8-C9-C10-C11 176°      0.94

CCCO[C@@]1(C#N)CCC[C@@H](CCO)[C@@H]1COc1cnc[nH]1

conformer  shape                                                                                                                                                                                 ΔE (kcal/mol)
1          C1-C2-C3-O4 62°; C2-C3-O4-C5 164°; C3-O4-C5-C6 -61°; C10-C11-C12-C13 -57°; C11-C12-C13-O14 -169°; O4 on C5 equatorial; C6 on C5 axial; C12 on C11 equatorial; C16 on C15 equatorial   0.00
2          C1-C2-C3-O4 65°; C2-C3-O4-C5 177°; C3-O4-C5-C6 -57°; C10-C11-C12-C13 -139°; C11-C12-C13-O14 -173°; O4 on C5 equatorial; C6 on C5 axial; C12 on C11 equatorial; C16 on C15 equatorial  1.05
3          C1-C2-C3-O4 -63°; C2-C3-O4-C5 165°; C3-O4-C5-C6 -59°; C10-C11-C12-C13 -59°; C11-C12-C13-O14 -62°; O4 on C5 equatorial; C6 on C5 axial; C12 on C11 equatorial; C16 on C15 equatorial   1.32
4          C1-C2-C3-O4 57°; C2-C3-O4-C5 72°; C3-O4-C5-C6 -78°; C10-C11-C12-C13 -56°; C11-C12-C13-O14 -170°; O4 on C5 equatorial; C6 on C5 axial; C12 on C11 equatorial; C16 on C15 equatorial    2.78
5          C1-C2-C3-O4 171°; C2-C3-O4-C5 67°; C3-O4-C5-C6 -78°; C10-C11-C12-C13 -56°; C11-C12-C13-O14 -52°; O4 on C5 equatorial; C6 on C5 axial; C12 on C11 equatorial; C16 on C15 equatorial    3.28

C=Cc1cnccc1C(=O)OC

conformer  shape                                                     ΔE (kcal/mol)
1          C1-C2-C3-C4 -36°; C7-C8-C9-O10 165°; C8-C9-O11-C12 179°   0.00
2          C1-C2-C3-C4 -38°; C7-C8-C9-O10 -18°; C8-C9-O11-C12 -178°  0.73
3          C1-C2-C3-C4 -142°; C7-C8-C9-O10 56°; C8-C9-O11-C12 -179°  2.35

C#C[C@@H]1C[C@@H](C=C)[C@]1(CC)CC(=O)c1c(N)cncc1S(C)(=O)=O

conformer  shape                                                                                                                                 ΔE (kcal/mol)
1          C4-C5-C6-C7 -140°; C5-C8-C9-C10 164°; C5-C8-C11-C12 65°; C8-C11-C12-O13 1°; C11-C12-C14-C15 79°                                       0.00
2          C4-C5-C6-C7 -9°; C5-C8-C9-C10 173°; C5-C8-C11-C12 67°; C8-C11-C12-O13 11°; C11-C12-C14-C15 -106°; hydrogen bond N16-H···O13 2.30 Å    0.84
3          C4-C5-C6-C7 -122°; C5-C8-C9-C10 170°; C5-C8-C11-C12 63°; C8-C11-C12-O13 13°; C11-C12-C14-C15 76°                                      1.20
4          C4-C5-C6-C7 -133°; C5-C8-C9-C10 174°; C5-C8-C11-C12 70°; C8-C11-C12-O13 15°; C11-C12-C14-C15 -106°; hydrogen bond N16-H···O13 2.27 Å  1.38
5          C4-C5-C6-C7 -17°; C5-C8-C9-C10 53°; C5-C8-C11-C12 66°; C8-C11-C12-O13 -5°; C11-C12-C14-C15 83°                                        1.56

C#C[C@@H]1C[C@H](C=C)[C@]1(CC)CC(=O)c1c(N)cncc1S(C)(=O)=O

conformer  shape                                                                                                                               ΔE (kcal/mol)
1          C4-C5-C6-C7 2°; C5-C8-C9-C10 166°; C5-C8-C11-C12 84°; C8-C11-C12-O13 66°; C11-C12-C14-C15 129°; hydrogen bond N16-H···O13 2.06 Å    0.00
2          C4-C5-C6-C7 -1°; C5-C8-C9-C10 57°; C5-C8-C11-C12 79°; C8-C11-C12-O13 -14°; C11-C12-C14-C15 -87°                                     0.06
3          C4-C5-C6-C7 123°; C5-C8-C9-C10 170°; C5-C8-C11-C12 75°; C8-C11-C12-O13 79°; C11-C12-C14-C15 121°; hydrogen bond N16-H···O13 2.13 Å  0.74
4          C4-C5-C6-C7 -2°; C5-C8-C9-C10 174°; C5-C8-C11-C12 77°; C8-C11-C12-O13 21°; C11-C12-C14-C15 129°; hydrogen bond N16-H···O13 2.04 Å   1.33
5          C4-C5-C6-C7 124°; C5-C8-C9-C10 168°; C5-C8-C11-C12 79°; C8-C11-C12-O13 78°; C11-C12-C14-C15 102°                                    2.96

c1ccc(Cc2ccc(C3CC3)nc2)cc1

conformer  shape                                                     ΔE (kcal/mol)
1          C3-C4-C5-C6 -69°; C4-C5-C6-C7 -54°; C8-C9-C10-C11 143°    0.00
2          C3-C4-C5-C6 71°; C4-C5-C6-C7 41°; C8-C9-C10-C11 -147°     0.05
3          C3-C4-C5-C6 -116°; C4-C5-C6-C7 -134°; C8-C9-C10-C11 144°  0.50
4          C3-C4-C5-C6 65°; C4-C5-C6-C7 60°; C8-C9-C10-C11 -34°      1.70
5          C3-C4-C5-C6 108°; C4-C5-C6-C7 -46°; C8-C9-C10-C11 35°     1.72